Geometry, computed (isolated molecules, Å, at the energy minimum)

C[S@](=O)[C@H]1O[C@@H]1[N+](=O)[O-], C3H5NO4S

14
C[S@](=O)[C@H]1O[C@@H]1[N+](=O)[O-]
C -0.187 -0.771 1.141
C -0.282 1.497 -1.899
N 0.665 -1.320 2.229
H 0.757 1.813 -1.976
H 1.577 -0.100 -0.007
H -0.797 1.664 -2.841
H -1.137 -1.278 1.067
O 0.279 -2.371 2.714
C 0.494 -0.160 0.009
O 1.672 -0.707 2.528
O -1.749 -0.616 -1.300
O -0.154 0.616 1.011
H -0.794 2.002 -1.083
S -0.343 -0.270 -1.592

Rotational constants (GHz): 3.503, 0.796, 0.715

C[S@](=O)[C@@H]1O[C@H]1[N+](=O)[O-], C3H5NO4S

14
C[S@](=O)[C@@H]1O[C@H]1[N+](=O)[O-]
H -0.802 0.564 1.757
S 0.476 -1.348 1.121
O 1.719 -0.647 1.500
O 0.235 2.519 -1.760
C 0.781 0.425 -1.014
H -0.984 -0.905 -0.860
H -1.835 -0.898 1.569
O 1.046 -0.856 -1.492
C 0.027 -0.718 -0.514
C -0.887 -0.506 1.937
N 0.079 1.326 -1.965
O -0.610 0.821 -2.830
H -0.786 -0.718 2.997
H 1.541 0.940 -0.446

Rotational constants (GHz): 2.913, 0.820, 0.791